Molecules in contact (computed, gas phase, best geometry found, against the relaxed molecules far apart, ±0.004 eV)

pair,interaction energy (eV)
NC(=O)CCBr with C1CO1 (ethylene oxide),-0.393

19
NC(=O)CCBr and C1CO1, interaction energy -0.393 eV
N 1.251 -0.764 -0.080
C 0.801 0.492 0.113
O -0.207 0.746 0.755
C 1.638 1.608 -0.485
C 0.757 2.617 -1.184
Br -0.036 1.839 -2.785
H 0.672 -1.532 0.246
H 2.001 -0.939 -0.719
H 2.138 2.111 0.347
H 2.404 1.229 -1.160
H 1.310 3.485 -1.521
H -0.075 2.906 -0.551
C -1.697 -1.933 1.727
C -2.019 -1.952 0.305
O -0.824 -2.587 0.789
H -1.297 -1.019 2.142
H -2.207 -2.611 2.397
H -2.764 -2.642 -0.066
H -1.846 -1.053 -0.270